Reaction thermochemistry (calculated, gas phase, 298.15 K, from a machine-learned potential, ±3 kJ/mol):

reaction: heat of reaction (kJ/mol); Gibbs energy of reaction (kJ/mol)
Nc1cc2cccc(Cl)c2[nH]1 + nitric acid (O[N+](=O)[O-]) → Nc1[nH]c2c(Cl)cccc2c1[N+](=O)[O-] + water (O): -154.1; -146.0
Nc1cc2cccc(Cl)c2[nH]1 + nitric acid (O[N+](=O)[O-]) → Nc1cc2cc([N+](=O)[O-])cc(Cl)c2[nH]1 + water (O): -132.3; -126.3
Nc1cc2cccc(Cl)c2[nH]1 + chlorine (ClCl) → Nc1cc2c(Cl)ccc(Cl)c2[nH]1 + hydrogen chloride (Cl): -125.5; -123.5
Nc1cc2cccc(Cl)c2[nH]1 + chlorine (ClCl) → Nc1cc2cc(Cl)cc(Cl)c2[nH]1 + hydrogen chloride (Cl): -121.1; -119.2
Nc1cc2cccc(F)c2[nH]1 + chlorine (ClCl) → Nc1cc2c(Cl)ccc(F)c2[nH]1 + hydrogen chloride (Cl): -124.7; -122.8
Nc1cc2cccc(F)c2[nH]1 + nitric acid (O[N+](=O)[O-]) → Nc1cc2cc([N+](=O)[O-])cc(F)c2[nH]1 + water (O): -132.8; -126.9
Nc1cc2cccc(F)c2[nH]1 + chlorine (ClCl) → Nc1[nH]c2c(F)cccc2c1Cl + hydrogen chloride (Cl): -118.7; -117.1
Nc1cc2cccc(F)c2[nH]1 + nitric acid (O[N+](=O)[O-]) → Nc1cc2ccc([N+](=O)[O-])c(F)c2[nH]1 + water (O): -107.9; -102.2
Nc1cc2cccc(N)c2[nH]1 + chlorine (ClCl) → Nc1cc2ccc(Cl)c(N)c2[nH]1 + hydrogen chloride (Cl): -128.5; -125.9
Nc1cc2cccc(N)c2[nH]1 + nitric acid (O[N+](=O)[O-]) → Nc1cc2cc([N+](=O)[O-])cc(N)c2[nH]1 + water (O): -142.3; -134.6
Nc1cc2cccc(N)c2[nH]1 + nitric acid (O[N+](=O)[O-]) → Nc1cc2ccc([N+](=O)[O-])c(N)c2[nH]1 + water (O): -144.4; -137.1
Nc1cc2cccc(N)c2[nH]1 + chlorine (ClCl) → Nc1cc2c(Cl)ccc(N)c2[nH]1 + hydrogen chloride (Cl): -129.6; -126.0
Nc1cc2cccc([N+](=O)[O-])c2[nH]1 + 3 hydrogen ([H][H]) → Nc1cc2cccc(N)c2[nH]1 + 2 water (O): -432.0; -421.7
Nc1cc2cccc([N+](=O)[O-])c2[nH]1 + chlorine (ClCl) → Nc1cc2c(Cl)ccc([N+](=O)[O-])c2[nH]1 + hydrogen chloride (Cl): -125.0; -122.9
Nc1cc2cccc([N+](=O)[O-])c2[nH]1 + chlorine (ClCl) → Nc1[nH]c2c([N+](=O)[O-])cccc2c1Cl + hydrogen chloride (Cl): -116.9; -115.3
Nc1cc2cccc([N+](=O)[O-])c2[nH]1 + nitric acid (O[N+](=O)[O-]) → Nc1cc2cc([N+](=O)[O-])cc([N+](=O)[O-])c2[nH]1 + water (O): -125.7; -119.7
Nc1cc2cccc([N+](=O)[O-])c2[nH]1 + nitric acid (O[N+](=O)[O-]) → Nc1[nH]c2c([N+](=O)[O-])cccc2c1[N+](=O)[O-] + water (O): -151.3; -143.6